# Interaction energies, computed (gas phase, molecules kept rigid in the shapes that they have in contact, zero with the same shapes far apart, from a machine-learned potential, ±0.004 eV)

## C=CC[C@@H](C)Cl and benzene, c1ccccc1, Cl···C

| distance (Å) | energy (eV) |
| --- | --- |
| 3.30 | -0.105 |
| 3.50 | -0.180 |
| 3.70 | -0.198 |
| 3.90 | -0.189 |
| 4.10 | -0.168 |
| 4.40 | -0.132 |
| 4.70 | -0.101 |
| 5.20 | -0.063 |
| 5.70 | -0.040 |
| 6.70 | -0.018 |
| 7.70 | -0.009 |
| 9.70 | -0.003 |

## OC(=S)CCl and formaldehyde, C=O, H···O

| distance (Å) | energy (eV) |
| --- | --- |
| 1.34 | -0.089 |
| 1.54 | -0.380 |
| 1.74 | -0.440 |
| 1.94 | -0.409 |
| 2.14 | -0.348 |
| 2.44 | -0.257 |
| 2.74 | -0.186 |
| 3.24 | -0.110 |
| 3.74 | -0.068 |
| 4.74 | -0.031 |
| 5.74 | -0.016 |
| 7.74 | -0.006 |